Distorted molecules, calculated positions (Å), relaxed positions (Å), forces (kJ/mol/Å, ±0.9) and work on the way back, half of force times distance (kJ/mol). Atoms in the order of the SMILES, hydrogens last

FCC1=C[C@@H](Cl)C1

{"atoms": ["F", "C", "C", "C", "C", "Cl", "C", "H", "H", "H", "H", "H", "H"],
 "positions": [[0.39, 2.714, -1.047], [0.483, 1.201, -1.497], [-0.152, 0.458, -0.55], [-0.773, -0.564, -0.26], [-0.683, -1.012, 1.048], [-0.191, -2.635, 1.335], [0.417, -0.086, 1.0], [-0.128, 1.276, -2.449], [1.483, 0.971, -1.764], [-1.758, -1.113, -0.836], [-1.525, -0.805, 1.961], [0.659, 0.784, 1.711], [1.474, -0.531, 1.222]],
 "relaxed_positions": [[0.473, 2.462, -0.963], [0.466, 1.162, -1.455], [0.023, 0.23, -0.392], [-0.938, -0.701, -0.312], [-0.625, -1.028, 1.121], [-0.121, -2.711, 1.437], [0.535, 0.004, 1.018], [-0.203, 1.127, -2.313], [1.483, 0.934, -1.778], [-1.683, -1.083, -0.993], [-1.397, -0.794, 1.848], [0.468, 0.852, 1.697], [1.519, -0.454, 1.085]],
 "forces": [[65.3, -290.0, -68.1], [-173.4, 526.2, -345.3], [531.9, 115.5, 504.1], [-1200.6, -748.4, -555.9], [-188.5, 38.6, 595.6], [19.4, -139.5, -14.5], [672.3, 489.6, 255.4], [71.8, -16.3, 88.3], [90.6, -1.9, 35.8], [247.1, 116.7, 16.2], [184.3, -18.2, -299.0], [-164.4, -75.3, -50.6], [-155.8, 2.7, -162.2]],
 "work": [[36.4], [-16.0], [73.2], [164.8], [16.0], [5.2], [64.0], [4.5], [-0.2], [9.7], [28.6], [13.5], [7.7]]}

Sum of the work: 407.4 kJ/mol. Energy above the relaxed shape: 461.7 kJ/mol

C=CCCC(=O)O[C@@H](C)C[S@](C)=O

{"atoms": ["C", "C", "C", "C", "C", "O", "O", "C", "C", "C", "S", "C", "O", "H", "H", "H", "H", "H", "H", "H", "H", "H", "H", "H", "H", "H", "H", "H", "H"],
 "positions": [[-1.702, -2.072, -1.66], [-2.229, -0.954, -2.124], [-2.436, 0.278, -1.338], [-1.506, 1.381, -1.789], [-0.092, 1.029, -1.571], [0.76, 0.693, -2.411], [0.224, 1.05, -0.269], [1.512, 0.534, 0.126], [2.573, 1.59, -0.154], [1.405, 0.222, 1.595], [0.05, -0.944, 1.933], [0.479, -1.229, 3.637], [0.387, -2.206, 1.143], [-1.59, -2.961, -2.247], [-1.391, -2.142, -0.626], [-2.551, -0.951, -3.18], [-2.273, 0.078, -0.242], [-3.493, 0.621, -1.435], [-1.722, 2.35, -1.283], [-1.628, 1.578, -2.898], [1.698, -0.35, -0.447], [2.348, 2.463, 0.369], [2.627, 1.762, -1.193], [3.536, 1.187, 0.173], [2.329, -0.221, 1.934], [1.175, 1.125, 2.2], [1.472, -1.656, 3.668], [0.39, -0.305, 4.179], [-0.259, -1.983, 3.973]],
 "relaxed_positions": [[-1.724, -2.089, -1.637], [-2.259, -0.974, -2.129], [-2.452, 0.285, -1.342], [-1.515, 1.41, -1.815], [-0.081, 1.03, -1.582], [0.713, 0.711, -2.426], [0.206, 1.058, -0.26], [1.498, 0.549, 0.121], [2.584, 1.571, -0.146], [1.386, 0.232, 1.597], [0.052, -0.952, 1.897], [0.474, -1.26, 3.615], [0.407, -2.179, 1.142], [-1.584, -2.96, -2.262], [-1.39, -2.162, -0.609], [-2.548, -0.936, -3.174], [-2.277, 0.093, -0.283], [-3.48, 0.639, -1.447], [-1.733, 2.325, -1.266], [-1.64, 1.592, -2.88], [1.679, -0.366, -0.443], [2.364, 2.498, 0.382], [2.658, 1.77, -1.211], [3.544, 1.192, 0.204], [2.313, -0.219, 1.953], [1.164, 1.134, 2.172], [1.483, -1.667, 3.659], [0.396, -0.333, 4.181], [-0.241, -1.987, 3.991]],
 "forces": [[14.9, -30.5, 84.2], [-53.9, -34.1, -125.6], [-83.1, 11.2, 134.2], [-54.8, 167.4, -157.1], [305.1, -115.4, -124.4], [-208.7, 77.2, 123.4], [-50.9, 6.2, 59.5], [-16.1, 98.6, -20.7], [41.9, -213.3, 35.8], [-63.6, 42.7, 38.9], [48.7, -100.6, -146.8], [-54.2, -108.4, -18.1], [-35.4, 133.8, 104.4], [5.0, -13.6, -32.5], [12.8, -4.5, 4.7], [17.7, 24.6, 51.0], [-9.2, 12.0, -95.2], [69.2, -13.7, 0.1], [11.8, -70.1, -13.7], [10.9, -30.7, 114.6], [11.0, -58.1, -25.6], [-27.6, 146.3, 82.1], [2.2, 27.5, -104.7], [-1.9, 21.3, 1.8], [27.0, -20.7, 17.9], [19.0, -35.3, -39.0], [20.7, 0.4, 13.4], [-2.8, 29.7, 32.0], [44.1, 50.1, 5.3]],
 "work": [[1.1], [1.5], [0.4], [4.7], [2.3], [4.7], [0.8], [0.9], [2.4], [0.9], [3.1], [2.0], [1.4], [0.3], [0.1], [0.4], [2.1], [0.3], [0.7], [0.8], [0.3], [2.9], [1.1], [0.1], [-0.1], [0.3], [0.1], [-0.4], [0.3]]}

Sum of the work: 35.2 kJ/mol. Energy above the relaxed shape: 35.5 kJ/mol